Conformers of O=C(/C=C/Oc1ccccc1)CCCO, computed (gas phase, atoms numbered as in the SMILES, hydrogens last, from a machine-learned potential, ±0.4 kJ/mol)

conformer,shape,energy above the lowest (kJ/mol)
1,O1-C2-C3-C4 -3°; C3-C4-O5-C6 166°; C4-O5-C6-C7 145°; O1-C2-C12-C13 -2°; C2-C12-C13-C14 84°; hydrogen bond O15-H···O1 2.03 Å,0.0
2,O1-C2-C3-C4 0°; C3-C4-O5-C6 -168°; C4-O5-C6-C7 38°; O1-C2-C12-C13 89°; C2-C12-C13-C14 -51°; hydrogen bond O15-H···O1 2.12 Å,0.8
3,O1-C2-C3-C4 0°; C3-C4-O5-C6 -167°; C4-O5-C6-C7 36°; O1-C2-C12-C13 -9°; C2-C12-C13-C14 69°; hydrogen bond O15-H···O1 1.86 Å,1.5
4,O1-C2-C3-C4 179°; C3-C4-O5-C6 3°; C4-O5-C6-C7 81°; O1-C2-C12-C13 -3°; C2-C12-C13-C14 -83°; hydrogen bond O15-H···O1 2.07 Å,3.1
5,O1-C2-C3-C4 0°; C3-C4-O5-C6 -164°; C4-O5-C6-C7 -149°; O1-C2-C12-C13 7°; C2-C12-C13-C14 74°,6.0